Calculated torsional energies (isolated molecules, the rest relaxed at each angle, atoms numbered as in the SMILES, hydrogens last, ±0.1 kcal/mol):

**O=C1NC[C@@H]1CCl**

C4-C5-C6-Cl7 angle (degrees)	relative energy (kcal/mol)
-150	3.9
-120	7.0
-90	5.0
-60	1.0
-30	1.2
0	4.2
30	3.6
60	0.4
90	0.7
120	3.7
150	4.3
180	2.7

**N#C/C=C/CCl**

C3-C4-C5-Cl6 angle (degrees)	relative energy (kcal/mol)
-150	1.4
-120	0.3
-90	1.3
-60	2.6
-30	1.1
0	0.0
30	1.1
60	2.6
90	1.3
120	0.3
150	1.4
180	2.8

**CC(=O)OC1CCCC1**

C2-O4-C5-C6 angle (degrees)	relative energy (kcal/mol)
-150	0.4
-120	1.0
-90	0.1
-60	1.2
-30	4.8
0	6.4
30	4.8
60	1.2
90	0.1
120	1.0
150	0.4
180	0.4